Proton affinities, computed (gas phase, 298.15 K, ±2 kJ/mol)

OCC#CCF

| ion formed | atom | proton affinity (kJ/mol) |
| --- | --- | --- |
| [OH2+]CC#CCF | O | 754 |

OCC#CCO

| ion formed | atom | proton affinity (kJ/mol) |
| --- | --- | --- |
| OCC#CC[OH2+] | O | 768 |

OCCC#CCC(F)(F)F

| ion formed | atom | proton affinity (kJ/mol) |
| --- | --- | --- |
| [OH2+]CCC#CCC(F)(F)F | O | 798 |

OCCC#CCC1CC1

| ion formed | atom | proton affinity (kJ/mol) |
| --- | --- | --- |
| [OH2+]CCC#CCC1CC1 | O | 817 |

OCCC#CCCc1ccccc1

| ion formed | atom | proton affinity (kJ/mol) |
| --- | --- | --- |
| [OH2+]CCC#CCCc1ccccc1 | O | 865 |

OCCC#CCc1ccccc1

| ion formed | atom | proton affinity (kJ/mol) |
| --- | --- | --- |
| [OH2+]CCC#CCc1ccccc1 | O | 836 |

SCC#CCC1CC1

| ion formed | atom | proton affinity (kJ/mol) |
| --- | --- | --- |
| [SH2+]CC#CCC1CC1 | S | 796 |

SCC#CCCc1ccccc1

| ion formed | atom | proton affinity (kJ/mol) |
| --- | --- | --- |
| [SH2+]CC#CCCc1ccccc1 | S | 836 |